Computed vibrations (isolated molecules, harmonic):

COC(=O)c1cccc2ncnc(C(=O)Nc3ccnnc3)c12, C15H11N5O3:

Frequencies (harmonic, cm-1): 20, 40, 47, 71, 79, 96, 110, 151, 156, 158, 201, 210, 229, 252, 263, 293, 340, 348, 359, 387, 445, 463, 470, 500, 532, 548, 570, 582, 622, 647, 665, 678, 720, 756, 761, 769, 799, 816, 830, 859, 874, 878, 906, 927, 949, 962, 978, 1001, 1004, 1011, 1024, 1036, 1066, 1089, 1114, 1137, 1180, 1184, 1194, 1203, 1225, 1249, 1272, 1298, 1307, 1330, 1340, 1364, 1385, 1411, 1443, 1473, 1483, 1492, 1493, 1506, 1515, 1564, 1602, 1613, 1618, 1629, 1653, 1754, 1800, 3063, 3149, 3163, 3179, 3194, 3197, 3200, 3209, 3219, 3255, 3568
Zero-point energy: 657 kJ/mol
Entropy at 298.15 K (vibrations below 60 cm^-1 counted as 60): 583.6 J/(mol K)
Rotational constants (GHz): 0.529, 0.173, 0.139

CC(C)(C)[C@@H](O)/C=C\C(=O)C1CCC1, C12H20O2:

Frequencies (harmonic, cm-1): 21, 32, 76, 80, 108, 143, 149, 195, 212, 242, 250, 275, 287, 289, 322, 359, 363, 396, 429, 477, 513, 556, 575, 616, 692, 734, 761, 779, 812, 838, 899, 927, 941, 949, 953, 959, 965, 966, 1003, 1017, 1032, 1040, 1045, 1068, 1106, 1120, 1167, 1208, 1211, 1232, 1239, 1252, 1262, 1262, 1278, 1281, 1288, 1327, 1351, 1382, 1400, 1403, 1416, 1437, 1455, 1485, 1486, 1492, 1493, 1496, 1511, 1513, 1519, 1529, 1657, 1725, 2989, 3025, 3029, 3035, 3059, 3064, 3071, 3081, 3096, 3100, 3101, 3106, 3123, 3129, 3133, 3136, 3145, 3157, 3178, 3725
Zero-point energy: 788 kJ/mol
Entropy at 298.15 K (vibrations below 60 cm^-1 counted as 60): 516.6 J/(mol K)
Rotational constants (GHz): 1.608, 0.299, 0.288

CO[C@@H]1[C@@H](C(=O)O)[C@@]1(Br)CN, C6H10BrNO3:

Frequencies (harmonic, cm-1): 64, 85, 102, 104, 133, 161, 166, 209, 235, 253, 284, 328, 358, 421, 468, 544, 582, 642, 665, 770, 839, 861, 942, 954, 1011, 1024, 1056, 1084, 1110, 1124, 1157, 1185, 1195, 1225, 1256, 1264, 1308, 1333, 1400, 1437, 1466, 1500, 1502, 1502, 1513, 1656, 1801, 3005, 3016, 3084, 3101, 3106, 3156, 3214, 3505, 3595, 3769
Zero-point energy: 436 kJ/mol
Entropy at 298.15 K (vibrations below 60 cm^-1 counted as 60): 463.6 J/(mol K)
Rotational constants (GHz): 1.006, 0.622, 0.487

CO[C@@H]1[C@@H](C(=O)O)[C@]1(Br)CN, C6H10BrNO3:

Frequencies (harmonic, cm-1): 46, 76, 93, 108, 117, 130, 164, 204, 239, 250, 313, 340, 361, 384, 482, 544, 607, 630, 653, 744, 855, 860, 916, 967, 985, 1004, 1040, 1103, 1116, 1131, 1158, 1181, 1190, 1206, 1254, 1265, 1319, 1375, 1389, 1405, 1466, 1488, 1500, 1501, 1515, 1670, 1815, 3017, 3056, 3081, 3106, 3131, 3156, 3184, 3496, 3582, 3768
Zero-point energy: 435 kJ/mol
Entropy at 298.15 K (vibrations below 60 cm^-1 counted as 60): 468.1 J/(mol K)
Rotational constants (GHz): 0.772, 0.706, 0.554

CO[C@@H]1[C@H](C(=O)O)[C@@]1(Br)CN, C6H10BrNO3:

Frequencies (harmonic, cm-1): 64, 79, 106, 112, 132, 147, 171, 205, 237, 294, 327, 361, 366, 423, 479, 560, 613, 706, 715, 760, 812, 855, 883, 927, 982, 1023, 1042, 1104, 1122, 1143, 1178, 1190, 1201, 1245, 1284, 1288, 1348, 1382, 1400, 1432, 1443, 1484, 1489, 1501, 1513, 1673, 1825, 3032, 3035, 3094, 3108, 3115, 3165, 3176, 3498, 3582, 3605
Zero-point energy: 437 kJ/mol
Entropy at 298.15 K (vibrations below 60 cm^-1 counted as 60): 459.1 J/(mol K)
Rotational constants (GHz): 0.840, 0.761, 0.627

CC(=O)/C(C)=C/CF, C6H9FO:

Frequencies (harmonic, cm-1): 30, 68, 111, 141, 166, 195, 300, 353, 389, 430, 495, 601, 607, 761, 840, 940, 1002, 1030, 1037, 1054, 1072, 1119, 1158, 1265, 1299, 1361, 1397, 1425, 1435, 1481, 1481, 1490, 1492, 1510, 1709, 1734, 3051, 3052, 3057, 3120, 3121, 3125, 3152, 3167, 3185
Zero-point energy: 365 kJ/mol
Entropy at 298.15 K (vibrations below 60 cm^-1 counted as 60): 400.5 J/(mol K)
Rotational constants (GHz): 3.640, 1.095, 0.867